## Calculated enthalpies of isomers (isolated molecules, 298.15 K)

### C8H9F3O (±0.5 kcal/mol)

| isomer | relative enthalpy (kcal/mol) |
| --- | --- |
| FC(F)(F)CCCc1ccco1 | 0.0 |
| CC(C)c1ccc(C(F)(F)F)o1 | 2.9 |
| CC(C)c1cocc1C(F)(F)F | 4.9 |
| C=CCC(=O)/C=C/CC(F)(F)F | 17.1 |
| C=CC/C=C/C(=O)CC(F)(F)F | 18.7 |
| C#C[C@@H]1CCC[C@H]1OC(F)(F)F | 29.7 |
| C#C[C@@H]1CCC[C@H](C(F)(F)F)O1 | 36.6 |
| FC(F)(F)OC#CC1CCCC1 | 46.1 |

### C14H17F4NO4S (±0.3 kcal/mol)

| isomer | relative enthalpy (kcal/mol) |
| --- | --- |
| C[C@@H]1CO[C@](NS(=O)(=O)c2ccccc2)(OC(F)(F)F)CC[C@H]1F | 0.0 |
| C[C@@H]1CO[C@](NS(=O)(=O)c2ccccc2)(OC(F)(F)F)CC[C@@H]1F | 1.1 |
| C[C@@H]1CO[C@@](NS(=O)(=O)c2ccccc2)(OC(F)(F)F)CC[C@H]1F | 1.1 |
| C[C@@H]1CO[C@@](NS(=O)(=O)c2ccccc2)(OC(F)(F)F)CC[C@@H]1F | 3.8 |

### C14H28N4O2S3 (±0.3 kcal/mol)

| isomer | relative enthalpy (kcal/mol) |
| --- | --- |
| C[C@@]1(/N=N/[C@H]2C[C@@](S)(CN)S2)CCC[C@H](CCS(N)(=O)=O)CC1 | 0.0 |
| C[C@@]1(/N=N/[C@@H]2C[C@](S)(CN)S2)CCC[C@H](CCS(N)(=O)=O)CC1 | 0.8 |
| C[C@@]1(/N=N/[C@H]2C[C@@](S)(CN)S2)CCC[C@@H](CCS(N)(=O)=O)CC1 | 1.0 |

### C12H11N5O4 (±0.3 kcal/mol)

| isomer | relative enthalpy (kcal/mol) |
| --- | --- |
| COC(=O)Cn1cc(/N=C/c2cc(C(=O)O)cnn2)cn1 | 0.0 |
| COC(=O)Cn1cc(/N=C\c2cc(C(=O)O)cnn2)cn1 | 4.2 |

### C8H14O2 (±0.5 kcal/mol)

| isomer | relative enthalpy (kcal/mol) |
| --- | --- |
| C=C(C)C[C@@H](C)OC(C)=O | 0.0 |
| C[C@@H](CCC(=O)O)C1CC1 | 4.2 |
| C=CO[C@@H](C)/C=C/COC | 50.3 |

### C7H15N (±0.18 kcal/mol)

| isomer | relative enthalpy (kcal/mol) |
| --- | --- |
| CC/N=C/CC(C)C | 0.0 |
| CC/N=C\CC(C)C | 3.6 |